**Effects of one substituent (calculated, isolated molecules, 298.15 K, from a machine-learned potential, ±0.02 eV)**

**Bond dissociation enthalpy**

substituent: molecule | product | bond dissociation enthalpy (eV)
- vinyl: C=CCCCS(C)(=O)=O | [CH2]C=C + [CH2]CS(C)(=O)=O | 3.224
- ethynyl: C#CCCCS(C)(=O)=O | C#C[CH2] + [CH2]CS(C)(=O)=O | 3.379
- amino: CS(=O)(=O)CCCN | [CH2]CS(C)(=O)=O + [CH2]N | 3.584
- acetyl: CC(=O)CCCS(C)(=O)=O | [CH2]C(C)=O + [CH2]CS(C)(=O)=O | 3.717
- cyclopropyl: CS(=O)(=O)CCCC1CC1 | [CH2]CS(C)(=O)=O + [CH2]C1CC1 | 3.729
- carboxy: CS(=O)(=O)CCCC(=O)O | [CH2]CS(C)(=O)=O + [CH2]C(=O)O | 3.735
- methoxycarbonyl: COC(=O)CCCS(C)(=O)=O | [CH2]C(=O)OC + [CH2]CS(C)(=O)=O | 3.753
- ethyl: CCCCCS(C)(=O)=O | [CH2]CC + [CH2]CS(C)(=O)=O | 3.836
- aminomethyl: CS(=O)(=O)CCCCN | [CH2]CS(C)(=O)=O + [CH2]CN | 3.870
- propargyl: C#CCCCCS(C)(=O)=O | C#CC[CH2] + [CH2]CS(C)(=O)=O | 3.906
- fluoro: CS(=O)(=O)CCCF | [CH2]CS(C)(=O)=O + [CH2]F | 3.950
- methylsulfonyl: CS(=O)(=O)CCCS(C)(=O)=O | [CH2]S(C)(=O)=O + [CH2]CS(C)(=O)=O | 4.028

- 4-methoxyphenyl: C=C=CCc1ccc(OC)cc1 | [CH]=C=C + [CH2]c1ccc(OC)cc1 | 2.900
- 4-fluorophenyl: C=C=CCc1ccc(F)cc1 | [CH]=C=C + [CH2]c1ccc(F)cc1 | 2.920
- dimethylamino: C=C=CCN(C)C | [CH]=C=C + [CH2]N(C)C | 3.106
- methylthio: C=C=CCSC | [CH]=C=C + [CH2]SC | 3.153
- acetyl: C=C=CCC(C)=O | [CH]=C=C + [CH2]C(C)=O | 3.186
- hydroxy: C=C=CCO | [CH]=C=C + [CH2]O | 3.315
- phenoxy: C=C=CCOc1ccccc1 | [CH]=C=C + [CH2]Oc1ccccc1 | 3.338
- oxiranyl: C=C=CCC1CO1 | [CH]=C=C + [CH2]C1CO1 | 3.352
- trimethylsilyl: C=C=CC[Si](C)(C)C | [CH]=C=C + [CH2][Si](C)(C)C | 3.384
- acetoxy: C=C=CCOC(C)=O | [CH]=C=C + [CH2]OC(C)=O | 3.414
- trifluoromethoxy: C=C=CCOC(F)(F)F | [CH]=C=C + [CH2]OC(F)(F)F | 3.452
- propargyl: C#CCCC=C=C | C#CC[CH2] + [CH]=C=C | 3.493

**Deprotonation enthalpy**

substituent: molecule | product | deprotonation enthalpy (eV)
- phenoxy: CC(COc1ccccc1)OC(=O)CBr | CC(COc1ccccc1)OC(=O)[CH-]Br | 15.266
- 2-oxopropyl: CC(=O)CCC(C)OC(=O)CBr | CC(=O)CCC(C)OC(=O)[CH-]Br | 15.418
- carboxy: CC(CC(=O)O)OC(=O)CBr | CC(CC(=O)O)OC(=O)[CH-]Br | 15.493
- isopropenyl: C=C(C)CC(C)OC(=O)CBr | C=C(C)CC(C)OC(=O)[CH-]Br | 15.523
- 2-hydroxyethyl: CC(CCCO)OC(=O)CBr | CC(CCCO)OC(=O)[CH-]Br | 15.534
- vinyl: C=CCC(C)OC(=O)CBr | C=CCC(C)OC(=O)[CH-]Br | 15.554
- benzyl: CC(CCc1ccccc1)OC(=O)CBr | CC(CCc1ccccc1)OC(=O)[CH-]Br | 15.571
- aminomethyl: CC(CCN)OC(=O)CBr | CC(CCN)OC(=O)[CH-]Br | 15.585
- H: CC(C)OC(=O)CBr | CC(C)OC(=O)[CH-]Br | 15.641